## Bond lengths and angles (computed, isolated molecules, atoms numbered as in the SMILES, hydrogens last)

### N#Cc1ccc(C(=O)CC(=O)C2CCC2)cc1

bond	length (Å)
N1#C2	1.158
C2-C3	1.435
C3:C4	1.394
C4:C5	1.389
C5:C6	1.396
C6-C7	1.495
C7=O8	1.214
C7-C9	1.516
C9-C10	1.527
C10=O11	1.211
C10-C12	1.500
C12-C13	1.539
C13-C14	1.543
C14-C15	1.543
C6:C16	1.397
C16:C17	1.383
C17:C3	1.399
C15-C12	1.564

angle	value (degrees)
N1-C2-C3	179.8
C2-C3-C4	119.8
C2-C3-C17	119.7
C4-C3-C17	120.6
C3-C4-C5	119.6
C4-C5-C6	120.1
C5-C6-C7	122.1
C5-C6-C16	119.9
C7-C6-C16	118.0
C6-C7-O8	120.8
C6-C7-C9	118.3
O8-C7-C9	120.9
C7-C9-C10	111.4
C9-C10-O11	120.9

### N#Cc1ccc(C(=O)CC(=O)OC(F)(F)F)cc1

bond	length (Å)
N1#C2	1.158
C2-C3	1.435
C3:C4	1.394
C4:C5	1.389
C5:C6	1.395
C6-C7	1.493
C7=O8	1.210
C7-C9	1.525
C9-C10	1.504
C10=O11	1.190
C10-O12	1.381
O12-C13	1.375
C13-F14	1.320
C13-F15	1.321
C13-F16	1.318
C6:C17	1.397
C17:C18	1.383
C18:C3	1.399

angle	value (degrees)
N1-C2-C3	179.8
C2-C3-C4	119.7
C2-C3-C18	119.7
C4-C3-C18	120.6
C3-C4-C5	119.6
C4-C5-C6	120.2
C5-C6-C7	122.3
C5-C6-C17	119.9
C7-C6-C17	117.9
C6-C7-O8	121.4
C6-C7-C9	118.5
O8-C7-C9	120.1
C7-C9-C10	113.2
C9-C10-O11	127.2

### NC(=O)C(=O)CC(=O)C(=O)O

bond	length (Å)
N1-C2	1.336
C2=O3	1.220
C2-C4	1.531
C4=O5	1.205
C4-C6	1.511
C6-C7	1.504
C7=O8	1.208
C7-C9	1.532
C9=O10	1.202
C9-O11	1.324

angle	value (degrees)
N1-C2-O3	126.6
N1-C2-C4	113.8
O3-C2-C4	119.6
C2-C4-O5	121.2
C2-C4-C6	114.8
O5-C4-C6	123.9
C4-C6-C7	115.2
C6-C7-O8	124.7
C6-C7-C9	116.2
O8-C7-C9	118.9
C7-C9-O10	122.0
C7-C9-O11	113.4
O10-C9-O11	124.6

### NC(=O)C(=O)CC(=O)C=O

bond	length (Å)
N1-C2	1.337
C2=O3	1.220
C2-C4	1.533
C4=O5	1.207
C4-C6	1.508
C6-C7	1.513
C7=O8	1.206
C7-C9	1.520
C9=O10	1.206

angle	value (degrees)
N1-C2-O3	126.4
N1-C2-C4	113.5
O3-C2-C4	120.1
C2-C4-O5	120.6
C2-C4-C6	115.3
O5-C4-C6	124.0
C4-C6-C7	116.1
C6-C7-O8	123.7
C6-C7-C9	116.8
O8-C7-C9	119.2
C7-C9-O10	121.6